# Isomers (computed, isolated molecules, 298.15 K)

## C11H18SSi (±2 kJ/mol)

| isomer | relative enthalpy (kJ/mol) |
| --- | --- |
| C=C[C@@H](C#CC)S/C=C/[Si](C)(C)C | 207 |
| C[Si](C)(C)[C@@H]1CC[C@H]1c1cccs1 | 19 |
| C[Si](C)(C)c1ccc(C2CCC2)s1 | 0 |

## C12H18N4OS (±1.2 kJ/mol)

| isomer | relative enthalpy (kJ/mol) |
| --- | --- |
| c1nncc(OC[C@@H]2C[C@@H]3NCCC[C@H]3CS2)n1 | 23 |
| c1nncc(OC[C@@H]2C[C@@H]3NCCC[C@@H]3CS2)n1 | 7 |
| c1nncc(OC[C@@H]2C[C@H]3NCCC[C@H]3CS2)n1 | 7 |
| c1nncc(OC[C@@H]2C[C@H]3NCCC[C@@H]3CS2)n1 | 0 |